Bond dissociation enthalpy by substituent (calculated, gas phase, 298.15 K, machine-learned potential, ±0.02 eV)

{"substituent": "2-oxopropyl", "molecule": "C=CC(CCO)OC(=O)CCC(C)=O", "product": "[CH]=CC(CCO)OC(=O)CCC(C)=O + [H]", "bond_dissociation_enthalpy_ev": 4.780}
{"substituent": "H", "molecule": "C=CC(CCO)OC(C)=O", "product": "[CH]=CC(CCO)OC(C)=O + [H]", "bond_dissociation_enthalpy_ev": 4.842}
{"substituent": "4-methoxyphenyl", "molecule": "C=CC(CCO)OC(=O)Cc1ccc(OC)cc1", "product": "[CH]=CC(CCO)OC(=O)Cc1ccc(OC)cc1 + [H]", "bond_dissociation_enthalpy_ev": 4.842}
{"substituent": "hydroxy", "molecule": "C=CC(CCO)OC(=O)CO", "product": "[CH]=CC(CCO)OC(=O)CO + [H]", "bond_dissociation_enthalpy_ev": 4.844}
{"substituent": "methylsulfonyl", "molecule": "C=CC(CCO)OC(=O)CS(C)(=O)=O", "product": "[CH]=CC(CCO)OC(=O)CS(C)(=O)=O + [H]", "bond_dissociation_enthalpy_ev": 4.849}

{"substituent": "chloro", "molecule": "COC(=O)CNC(=O)CCl", "product": "COC(=O)CN[C]=O + [CH2]Cl", "bond_dissociation_enthalpy_ev": 3.729}
{"substituent": "acetoxy", "molecule": "COC(=O)CNC(=O)COC(C)=O", "product": "COC(=O)CN[C]=O + [CH2]OC(C)=O", "bond_dissociation_enthalpy_ev": 3.775}
{"substituent": "trifluoromethyl", "molecule": "COC(=O)CNC(=O)CC(F)(F)F", "product": "COC(=O)CN[C]=O + [CH2]C(F)(F)F", "bond_dissociation_enthalpy_ev": 3.848}
{"substituent": "tert-butyl", "molecule": "COC(=O)CNC(=O)CC(C)(C)C", "product": "COC(=O)CN[C]=O + [CH2]C(C)(C)C", "bond_dissociation_enthalpy_ev": 3.855}
{"substituent": "fluoro", "molecule": "COC(=O)CNC(=O)CF", "product": "COC(=O)CN[C]=O + [CH2]F", "bond_dissociation_enthalpy_ev": 3.879}

{"substituent": "methylthio", "molecule": "CSC(C)CC(F)(F)F", "product": "CSC(C)[CH]C(F)(F)F + [H]", "bond_dissociation_enthalpy_ev": 4.337}
{"substituent": "amino", "molecule": "CC(N)CC(F)(F)F", "product": "CC(N)[CH]C(F)(F)F + [H]", "bond_dissociation_enthalpy_ev": 4.432}
{"substituent": "ethynyl", "molecule": "C#CC(C)CC(F)(F)F", "product": "C#CC(C)[CH]C(F)(F)F + [H]", "bond_dissociation_enthalpy_ev": 4.445}
{"substituent": "fluoro", "molecule": "CC(F)CC(F)(F)F", "product": "CC(F)[CH]C(F)(F)F + [H]", "bond_dissociation_enthalpy_ev": 4.473}
{"substituent": "acetoxy", "molecule": "CC(=O)OC(C)CC(F)(F)F", "product": "CC(=O)OC(C)[CH]C(F)(F)F + [H]", "bond_dissociation_enthalpy_ev": 4.479}